## Conformers (calculated, isolated molecules, atoms numbered as in the SMILES, hydrogens last, ±0.004 eV)

### C=C(C)C(=S)CN(C)C

| conformer | shape | ΔE (eV) |
| --- | --- | --- |
| 1 | C1-C2-C4-S5 178°; C2-C4-C6-N7 -63°; C4-C6-N7-C8 176° | 0.000 |
| 2 | C1-C2-C4-S5 -37°; C2-C4-C6-N7 -53°; C4-C6-N7-C8 170° | 0.051 |
| 3 | C1-C2-C4-S5 167°; C2-C4-C6-N7 -91°; C4-C6-N7-C8 -66° | 0.090 |
| 4 | C1-C2-C4-S5 -177°; C2-C4-C6-N7 -107°; C4-C6-N7-C8 -169° | 0.132 |

### Cc1ccc([C@H]2C=C2CCl)cc1

| conformer | shape | ΔE (eV) |
| --- | --- | --- |
| 1 | C4-C5-C6-C7 -26°; C7-C8-C9-Cl10 -1° | 0.000 |
| 2 | C4-C5-C6-C7 159°; C7-C8-C9-Cl10 -128° | 0.025 |

### C[Si](C)(C)COC(=O)/C=C/C(F)F

| conformer | shape | ΔE (eV) |
| --- | --- | --- |
| 1 | C1-Si2-C5-O6 59°; Si2-C5-O6-C7 -94°; C5-O6-C7-O8 -2°; O6-C7-C9-C10 -178°; C9-C10-C11-F12 -121° | 0.000 |
| 2 | C1-Si2-C5-O6 -180°; Si2-C5-O6-C7 -180°; C5-O6-C7-O8 0°; O6-C7-C9-C10 180°; C9-C10-C11-F12 -121° | 0.005 |
| 3 | C1-Si2-C5-O6 -61°; Si2-C5-O6-C7 -178°; C5-O6-C7-O8 -1°; O6-C7-C9-C10 -177°; C9-C10-C11-F12 -5° | 0.008 |
| 4 | C1-Si2-C5-O6 59°; Si2-C5-O6-C7 -94°; C5-O6-C7-O8 -1°; O6-C7-C9-C10 -1°; C9-C10-C11-F12 -121° | 0.019 |
| 5 | C1-Si2-C5-O6 179°; Si2-C5-O6-C7 -179°; C5-O6-C7-O8 0°; O6-C7-C9-C10 1°; C9-C10-C11-F12 -8° | 0.039 |

### CC(=O)NC[C@H](C)C(C)(C)C

| conformer | shape | ΔE (eV) |
| --- | --- | --- |
| 1 | C1-C2-N4-C5 178°; C2-N4-C5-C6 -80°; N4-C5-C6-C7 -69°; C5-C6-C8-C9 -67° | 0.000 |
| 2 | C1-C2-N4-C5 -178°; C2-N4-C5-C6 109°; N4-C5-C6-C7 -66°; C5-C6-C8-C9 -69° | 0.013 |
| 3 | C1-C2-N4-C5 179°; C2-N4-C5-C6 109°; N4-C5-C6-C7 -67°; C5-C6-C8-C9 -68° | 0.014 |
| 4 | C1-C2-N4-C5 -179°; C2-N4-C5-C6 79°; N4-C5-C6-C7 -147°; C5-C6-C8-C9 73° | 0.044 |
| 5 | C1-C2-N4-C5 -177°; C2-N4-C5-C6 -103°; N4-C5-C6-C7 63°; C5-C6-C8-C9 -158° | 0.064 |

### C=C(/C=C/C=N\O)c1[nH]nc(F)c1CCO

| conformer | shape | ΔE (eV) |
| --- | --- | --- |
| 1 | C1-C2-C3-C4 170°; C3-C4-C5-N6 -179°; C5-N6-O7-H22 -180°; C1-C2-C8-N9 -52°; C11-C13-C14-C15 85° | 0.000 |
| 2 | C1-C2-C3-C4 -32°; C3-C4-C5-N6 -179°; C5-N6-O7-H22 -180°; C1-C2-C8-N9 -31°; C11-C13-C14-C15 -71° | 0.049 |
| 3 | C1-C2-C3-C4 169°; C3-C4-C5-N6 -178°; C5-N6-O7-H22 -180°; C1-C2-C8-N9 133°; C11-C13-C14-C15 -77° | 0.052 |
| 4 | C1-C2-C3-C4 -171°; C3-C4-C5-N6 178°; C5-N6-O7-H22 179°; C1-C2-C8-N9 -124°; C11-C13-C14-C15 -87° | 0.065 |
| 5 | C1-C2-C3-C4 20°; C3-C4-C5-N6 -180°; C5-N6-O7-H22 180°; C1-C2-C8-N9 -44°; C11-C13-C14-C15 -73° | 0.084 |

### C=C(/C=C\C=N/O)c1[nH]nc(F)c1CCO

| conformer | shape | ΔE (eV) |
| --- | --- | --- |
| 1 | C1-C2-C3-C4 50°; C3-C4-C5-N6 -174°; C5-N6-O7-H22 -179°; C1-C2-C8-N9 -151°; C11-C13-C14-C15 78° | 0.000 |
| 2 | C1-C2-C3-C4 175°; C3-C4-C5-N6 150°; C5-N6-O7-H22 -179°; C1-C2-C8-N9 -82°; C11-C13-C14-C15 -89°; hydrogen bond O16-H···N6 2.24 Å | 0.042 |
| 3 | C1-C2-C3-C4 153°; C3-C4-C5-N6 176°; C5-N6-O7-H22 179°; C1-C2-C8-N9 137°; C11-C13-C14-C15 -76° | 0.077 |
| 4 | C1-C2-C3-C4 -153°; C3-C4-C5-N6 -171°; C5-N6-O7-H22 -179°; C1-C2-C8-N9 45°; C11-C13-C14-C15 -97° | 0.087 |
| 5 | C1-C2-C3-C4 161°; C3-C4-C5-N6 173°; C5-N6-O7-H22 178°; C1-C2-C8-N9 -53°; C11-C13-C14-C15 88° | 0.102 |